**Calculated reaction energies (gas phase, 298.15 K, from a machine-learned potential, ±0.6 kcal/mol)**

{"reaction": "NC1CCC(CO)CC1 + chlorine (ClCl) ⇌ NC1CCC(CO)CC1Cl + hydrogen chloride (Cl)", "type": "chlorination of a saturated carbon", "delta_h_kcal_per_mol": -33.0, "gibbs_energy_of_reaction_kcal_per_mol": -32.3, "log10_k": 23.7}